## Effects of one substituent (calculated, isolated molecules, 298.15 K, ±2 kJ/mol)

### Bond dissociation enthalpy

substituent	molecule	product	bond dissociation enthalpy (kJ/mol)
tert-butyl	C=CC(C)(C)CC(C)(C)C	[CH2]C(C)(C=C)CC(C)(C)C + [H]	427
ethyl	C=CC(C)(C)CCC	[CH2]C(C)(C=C)CCC + [H]	428
benzyl	C=CC(C)(C)CCc1ccccc1	[CH2]C(C)(C=C)CCc1ccccc1 + [H]	428
methylthio	C=CC(C)(C)CSC	[CH2]C(C)(C=C)CSC + [H]	429
bromo	C=CC(C)(C)CBr	[CH2]C(C)(C=C)CBr + [H]	430

substituent	molecule	product	bond dissociation enthalpy (kJ/mol)
methyl	CCC(C)C[N+](=O)[O-]	CCC(C)[CH][N+](=O)[O-] + [H]	405
bromo	CC(CBr)C[N+](=O)[O-]	CC([CH][N+](=O)[O-])CBr + [H]	407
vinyl	C=CCC(C)C[N+](=O)[O-]	C=CCC(C)[CH][N+](=O)[O-] + [H]	407
methoxy	COCC(C)C[N+](=O)[O-]	COCC(C)[CH][N+](=O)[O-] + [H]	408
acetyl	CC(=O)CC(C)C[N+](=O)[O-]	CC(=O)CC(C)[CH][N+](=O)[O-] + [H]	411

### Deprotonation enthalpy

substituent	molecule	product	deprotonation enthalpy (kJ/mol)
4-(trifluoromethyl)phenyl	COC(O)(C[N+](=O)[O-])c1ccc(C(F)(F)F)cc1	COC([O-])(C[N+](=O)[O-])c1ccc(C(F)(F)F)cc1	1424
chloromethyl	COC(O)(CCl)C[N+](=O)[O-]	COC([O-])(CCl)C[N+](=O)[O-]	1433
4-fluorophenyl	COC(O)(C[N+](=O)[O-])c1ccc(F)cc1	COC([O-])(C[N+](=O)[O-])c1ccc(F)cc1	1440
dimethylamino	COC(O)(C[N+](=O)[O-])N(C)C	COC([O-])(C[N+](=O)[O-])N(C)C	1453
H	COC(O)C[N+](=O)[O-]	COC([O-])C[N+](=O)[O-]	1464